Isomers of C11H15NO (computed, isolated molecules, 298.15 K, machine-learned potential, ±1 kJ/mol)

{"isomer": "CN(C)/C(=C/c1ccco1)C1CC1", "relative_enthalpy_kj_per_mol": 0}
{"isomer": "CN(C)/C(=C\\c1ccco1)C1CC1", "relative_enthalpy_kj_per_mol": 10}